## Conformers (calculated, gas phase, atoms numbered as in the SMILES, hydrogens last, from a machine-learned potential, ±0.1 kcal/mol)

### CC/C=C(/O)CC#N

{"conformer": "1", "shape": "C1-C2-C3-C4 -106°; C3-C4-O5-H15 -5°; C3-C4-C6-C7 98°", "delta_e_kcal_per_mol": 0.00}
{"conformer": "2", "shape": "C1-C2-C3-C4 116°; C3-C4-O5-H15 -6°; C3-C4-C6-C7 105°", "delta_e_kcal_per_mol": 0.03}
{"conformer": "3", "shape": "C1-C2-C3-C4 -112°; C3-C4-O5-H15 -148°; C3-C4-C6-C7 134°", "delta_e_kcal_per_mol": 0.97}
{"conformer": "4", "shape": "C1-C2-C3-C4 -112°; C3-C4-O5-H15 147°; C3-C4-C6-C7 -133°", "delta_e_kcal_per_mol": 1.03}
{"conformer": "5", "shape": "C1-C2-C3-C4 3°; C3-C4-O5-H15 -6°; C3-C4-C6-C7 94°", "delta_e_kcal_per_mol": 3.17}

### CC/C=C(\O)CC#N

{"conformer": "1", "shape": "C1-C2-C3-C4 105°; C3-C4-O5-H15 0°; C3-C4-C6-C7 0°", "delta_e_kcal_per_mol": 0.00}
{"conformer": "2", "shape": "C1-C2-C3-C4 101°; C3-C4-O5-H15 -5°; C3-C4-C6-C7 114°", "delta_e_kcal_per_mol": 1.02}
{"conformer": "3", "shape": "C1-C2-C3-C4 -116°; C3-C4-O5-H15 -4°; C3-C4-C6-C7 115°", "delta_e_kcal_per_mol": 1.06}
{"conformer": "4", "shape": "C1-C2-C3-C4 123°; C3-C4-O5-H15 -152°; C3-C4-C6-C7 132°", "delta_e_kcal_per_mol": 1.42}
{"conformer": "5", "shape": "C1-C2-C3-C4 111°; C3-C4-O5-H15 151°; C3-C4-C6-C7 -132°", "delta_e_kcal_per_mol": 1.46}